Weakest bonds of unstable molecules (calculated, isolated molecules, 298.15 K, from a machine-learned potential, ±2 kJ/mol)

molecule	weakest bond	bond dissociation enthalpy (kJ/mol)
COOCCCCC(C)=O	O-O	160
O=[N+]([O-])Nc1ccc(CO)cc1	N-N	144
O=[N+]([O-])OCCCCBr	N-O	174
NC(=O)c1cccnc1O[N+](=O)[O-]	N-O	73
COC(=O)CC(=O)CC(=O)OO	O-O	194
CC(=O)OOC(=O)CC(C)C	O-O	149
C[Si](C)(C)C=CCOO	O-O	182
CC(=O)COC(=O)COO	O-O	200
N#CNC(=S)N[N+](=O)[O-]	N-N	140